**Electron affinities of radicals (calculated, isolated molecules, 298.15 K, from a machine-learned potential, ±2 kJ/mol)**

radical: anion | electron affinity (kJ/mol)
- [C]#CC1CCCC(F)O1: [C-]#CC1CCCC(F)O1 | 320.4